**Calculated acidities of CP(C)C1COCN1 (isolated molecules, 298.15 K, ±0.5 kcal/mol)**

| ion formed | atom | deprotonation enthalpy (kcal/mol) |
| --- | --- | --- |
| CP(C)C1COC[N-]1 | N | 374.5 |